Reaction enthalpies from bond strengths, computed (gas phase, 298.15 K, bond dissociation enthalpies in kJ/mol, machine-learned potential, ±2 kJ/mol):

COCC=CCSC + hydrogen ([H][H]) → methane (C) + COCC=CCS: ΔH -55.8 kJ/mol
  broken: C-S in COCC=CCSC 313.2, H-H in hydrogen ([H][H]) 435.4
  formed: C-H in methane (C) 438.0, S-H in COCC=CCS 366.4

2-(4-methylphenyl)furan (Cc1ccc(-c2ccco2)cc1) + ammonia (N) → Cc1ccc(N)cc1 + furan (c1ccoc1): ΔH 48.5 kJ/mol
  broken: C-C in 2-(4-methylphenyl)furan (Cc1ccc(-c2ccco2)cc1) 535.4, N-H in ammonia (N) 448.6
  formed: C-N in Cc1ccc(N)cc1 433.8, C-H in furan (c1ccoc1) 501.7